# Calculated bonds broken and formed (isolated molecules, 298.15 K, bond dissociation enthalpies in kcal/mol, from a machine-learned potential, ±0.5 kcal/mol)

C=Cc1cc(F)ccn1 + O -> C=Cc1cc(O)ccn1 + F; broken C-F in C=Cc1cc(F)ccn1 126.3, O-H in O 118.6; formed C-O in C=Cc1cc(O)ccn1 112.5, F-H in F 136.3; ΔH 244.9 - 248.8 = -3.9 kcal/mol

CC=NCS + O -> OCS + CC=N; broken C-N in CC=NCS 68.3, O-H in O 118.6; formed C-O in OCS 89.1, N-H in CC=N 89.1; ΔH 186.9 - 178.2 = 8.7 kcal/mol